Reaction enthalpies from bond strengths (calculated, isolated molecules, 298.15 K, bond dissociation enthalpies in kcal/mol, from a machine-learned potential, ±0.5 kcal/mol):

COC(O)COC(F)(F)F + hydrogen fluoride, F -> FCOC(F)(F)F + COCO: ΔH 13.4 kcal/mol
  broken: C-C in COC(O)COC(F)(F)F 88.9, F-H in hydrogen fluoride, F 136.3
  formed: C-F in FCOC(F)(F)F 115.6, C-H in COCO 96.2

C=C(C)CN=C=N + hydrogen chloride, Cl -> chloromethane, CCl + C=CCN=C=N: ΔH 11.0 kcal/mol
  broken: C-C in C=C(C)CN=C=N 100.7, Cl-H in hydrogen chloride, Cl 103.0
  formed: C-Cl in chloromethane, CCl 83.6, C-H in C=CCN=C=N 109.1

CC(C)COc1cccc(Cl)c1 + chloromethane, CCl -> isobutane, CC(C)C + ClCOc1cccc(Cl)c1: ΔH 0.5 kcal/mol
  broken: C-C in CC(C)COc1cccc(Cl)c1 87.5, C-Cl in chloromethane, CCl 83.6
  formed: C-C in isobutane, CC(C)C 88.2, C-Cl in ClCOc1cccc(Cl)c1 82.4